Geometry (calculated, gas phase, Å, at the energy minimum)

29
C10H14N4O
N 0.323 -1.808 -0.488
H -1.820 0.951 2.092
N -1.062 -3.592 -0.059
H -1.135 2.440 0.177
N 0.082 -3.105 -0.504
C -1.448 1.406 0.030
H 4.637 0.762 0.844
H 4.287 -0.531 -0.328
H -3.418 -0.859 1.736
H -1.979 1.362 -0.927
H 0.384 0.709 0.873
C 0.689 0.889 -1.222
C 4.296 0.544 -0.163
H -3.203 1.654 1.273
H 0.276 0.477 -2.143
C 2.941 1.174 -0.364
H 4.995 0.999 -0.863
C -2.916 -0.439 0.864
C -0.589 -0.935 -0.033
C -1.832 -1.375 0.411
C -1.998 -2.749 0.379
O 2.675 2.292 0.053
C -2.375 0.957 1.152
H 0.721 1.973 -1.308
C -0.204 0.524 -0.033
N 2.052 0.434 -1.078
H -3.666 -0.381 0.070
H -2.915 -3.215 0.718
H 2.201 -0.558 -1.158
SMILES: CC(=O)NC[C@H]1CCCc2cnnnc21